Calculated bonds broken and formed (isolated molecules, 298.15 K, bond dissociation enthalpies in kJ/mol, ±2 kJ/mol):

CC(=O)C(C)(C)CBr + ammonia (N) -> CC(C)(CBr)C(N)=O + methane (C)
Broken: C-C in CC(=O)C(C)(C)CBr 349.0, N-H in ammonia (N) 448.6
Formed: C-N in CC(C)(CBr)C(N)=O 411.3, C-H in methane (C) 438.0
ΔH = 797.6 - 849.3 = -51.7 kJ/mol